Effects of one substituent, computed (isolated molecules, 298.15 K, ±0.5 kcal/mol)

Bond dissociation enthalpy

| substituent | molecule | product | bond dissociation enthalpy (kcal/mol) |
| --- | --- | --- | --- |
| chloro | FCCC(Cl)Cl | [CH2]CF + Cl[CH]Cl | 88.4 |
| isopropyl | CC(C)C(Cl)CCF | CC(C)[CH]Cl + [CH2]CF | 89.1 |
| methyl | CC(Cl)CCF | C[CH]Cl + [CH2]CF | 89.2 |
| H | FCCCCl | [CH2]CF + [CH2]Cl | 89.7 |
| difluoromethyl | FCCC(Cl)C(F)F | [CH2]CF + FC(F)[CH]Cl | 90.9 |
| acetoxy | CC(=O)OC(Cl)CCF | CC(=O)O[CH]Cl + [CH2]CF | 91.7 |

| substituent | molecule | product | bond dissociation enthalpy (kcal/mol) |
| --- | --- | --- | --- |
| silyl | O=C(Cc1cccs1)NC[SiH3] | O=C(Cc1cccs1)[N]C[SiH3] + [H] | 102.6 |
| H | CNC(=O)Cc1cccs1 | C[N]C(=O)Cc1cccs1 + [H] | 108.1 |
| 2-furyl | O=C(Cc1cccs1)NCc1ccco1 | O=C(Cc1cccs1)[N]Cc1ccco1 + [H] | 108.7 |
| acetamido | CC(=O)NCNC(=O)Cc1cccs1 | CC(=O)NC[N]C(=O)Cc1cccs1 + [H] | 109.6 |
| trifluoromethyl | O=C(Cc1cccs1)NCC(F)(F)F | O=C(Cc1cccs1)[N]CC(F)(F)F + [H] | 109.9 |
| fluoromethyl | O=C(Cc1cccs1)NCCF | O=C(Cc1cccs1)[N]CCF + [H] | 110.1 |

Proton affinity

| substituent | molecule | product | proton affinity (kcal/mol) |
| --- | --- | --- | --- |
| cyano | CSC(N)C(=O)NCC#N | CSC(N)C(=[OH+])NCC#N | 211.6 |
| chloro | CSC(N)C(=O)NCCl | CSC(N)C(=[OH+])NCCl | 213.1 |
| bromo | CSC(N)C(=O)NCBr | CSC(N)C(=[OH+])NCBr | 213.2 |
| trifluoromethyl | CSC(N)C(=O)NCC(F)(F)F | CSC(N)C(=[OH+])NCC(F)(F)F | 213.6 |
| fluoro | CSC(N)C(=O)NCF | CSC(N)C(=[OH+])NCF | 213.7 |
| hydroxy | CSC(N)C(=O)NCO | CSC(N)C(=[OH+])NCO | 215.6 |
| mercapto | CSC(N)C(=O)NCS | CSC(N)C(=[OH+])NCS | 216.6 |
| acetoxy | CSC(N)C(=O)NCOC(C)=O | CSC(N)C(=[OH+])NCOC(C)=O | 218.1 |
| ethynyl | C#CCNC(=O)C(N)SC | C#CCNC(=[OH+])C(N)SC | 218.4 |
| formyl | CSC(N)C(=O)NCC=O | CSC(N)C(=[OH+])NCC=O | 218.7 |
| methoxycarbonyl | COC(=O)CNC(=O)C(N)SC | COC(=O)CNC(=[OH+])C(N)SC | 219.7 |
| H | CNC(=O)C(N)SC | CNC(=[OH+])C(N)SC | 220.9 |
| vinyl | C=CCNC(=O)C(N)SC | C=CCNC(=[OH+])C(N)SC | 221.2 |
| methyl | CCNC(=O)C(N)SC | CCNC(=[OH+])C(N)SC | 222.3 |
| amino | CSC(N)C(=O)NCN | CSC(N)C(=[OH+])NCN | 222.4 |
| ethyl | CCCNC(=O)C(N)SC | CCCNC(=[OH+])C(N)SC | 222.7 |
| acetamido | CSC(N)C(=O)NCNC(C)=O | CSC(N)C(=[OH+])NCNC(C)=O | 222.9 |
| carbamoyl | CSC(N)C(=O)NCC(N)=O | CSC(N)C(=[OH+])NCC(N)=O | 223.3 |
| dimethylamino | CSC(N)C(=O)NCN(C)C | CSC(N)C(=[OH+])NCN(C)C | 223.5 |
| cyclopropyl | CSC(N)C(=O)NCC1CC1 | CSC(N)C(=[OH+])NCC1CC1 | 224.0 |